**Electron affinities of radicals, computed (gas phase, 298.15 K, from a machine-learned potential, ±0.5 kcal/mol)**

radical: anion, electron affinity (kcal/mol)
- [NH]CCCC(Br)CO: [NH-]CCCC(Br)CO, 27.4
- NC(=O)[C](Br)CCc1ccco1: NC(=O)[C-](Br)CCc1ccco1, 43.2
- NCCCC(Br)C[O]: NCCCC(Br)C[O-], 60.8
- [NH]C(=O)C(Br)CCc1ccco1: [NH-]C(=O)C(Br)CCc1ccco1, 78.3